## Heats of reaction (calculated, isolated molecules, 298.15 K, ±0.02 eV)

reaction: type | heat of reaction (eV)
- CC(=O)CCN=C=S + [H][H] (hydrogen) -> CC(O)CCN=C=S: hydrogenation of the C=O bond | -0.656